Distorted molecules: calculated positions (Å) and forces (eV/Å, ±0.009); atoms in the order of the SMILES, hydrogens last

# CSC(=N)CC1CCC1

Energy above the relaxed shape: 3.593 eV

C1: at (0.997, -2.218, 2.766); force (-0.155, -1.125, 3.708)
S2: at (1.512, -0.631, 2.104); force (-1.031, -1.660, -0.318)
C3: at (-0.046, -0.198, 1.443); force (-4.993, -4.178, 3.125)
N4: at (-1.230, -0.883, 1.671); force (12.434, -2.359, 2.819)
C5: at (0.050, 0.966, 0.714); force (-2.079, 6.935, -3.711)
C6: at (0.319, 0.678, -0.787); force (0.636, -1.630, 0.837)
C7: at (-0.747, -0.040, -1.629); force (-1.432, -3.682, 0.788)
C8: at (-0.301, 0.771, -2.870); force (-4.304, 1.673, 3.977)
C9: at (0.142, 1.805, -1.811); force (8.759, -2.871, -2.896)
H10: at (1.836, -2.716, 3.296); force (0.193, 0.432, -0.864)
H11: at (0.465, -3.027, 2.236); force (0.306, 1.135, -0.639)
H12: at (0.380, -2.025, 3.715); force (0.296, 0.068, -1.628)
H13: at (-2.000, -0.545, 1.395); force (-6.861, 4.109, -3.271)
H14: at (-1.008, 1.605, 0.687); force (2.359, -1.710, 0.317)
H15: at (0.796, 1.789, 1.009); force (-0.699, -1.547, 0.070)
H16: at (1.323, 0.025, -0.804); force (-1.845, 1.847, -0.492)
H17: at (-1.797, 0.142, -1.241); force (1.076, 0.618, -0.625)
H18: at (-0.801, -1.214, -1.657); force (0.667, 1.963, -0.106)
H19: at (-1.152, 1.082, -3.422); force (-0.382, 0.208, -1.081)
H20: at (0.415, 0.318, -3.383); force (3.081, -1.646, -2.210)
H21: at (-0.495, 2.531, -1.640); force (-3.051, 3.449, 1.153)
H22: at (1.271, 2.188, -2.155); force (-2.972, -0.030, 1.050)

# OCc1cccnc1OC(F)(F)F

Energy above the relaxed shape: 0.417 eV

O1: at (-1.356, 2.400, -1.451); force (1.859, -1.253, -0.402)
C2: at (-1.306, 1.498, -0.375); force (-0.029, 0.219, 1.094)
C3: at (-0.113, 0.607, -0.493); force (0.328, 0.178, -2.381)
C4: at (0.754, 0.648, -1.588); force (0.868, -0.705, 0.388)
C5: at (1.856, -0.283, -1.644); force (-2.620, 1.413, 0.939)
C6: at (1.986, -1.237, -0.668); force (-2.995, 1.932, 0.666)
N7: at (1.080, -1.334, 0.360); force (0.373, 0.538, -0.936)
C8: at (0.101, -0.441, 0.372); force (1.584, -1.002, 0.632)
O9: at (-0.778, -0.469, 1.405); force (-0.667, -0.857, 1.471)
C10: at (-0.645, -1.408, 2.405); force (-1.088, -0.220, 0.388)
F11: at (0.476, -1.293, 3.101); force (-0.413, 0.105, -0.285)
F12: at (-0.757, -2.674, 1.980); force (0.097, 0.897, 0.102)
F13: at (-1.697, -1.184, 3.246); force (1.195, -0.118, -0.846)
H14: at (-2.076, 2.965, -1.339); force (-1.641, 1.247, 0.312)
H15: at (-2.218, 0.900, -0.315); force (0.017, -0.112, -0.056)
H16: at (-1.208, 2.006, 0.606); force (-0.192, 0.051, -0.438)
H17: at (0.610, 1.382, -2.385); force (0.056, -0.267, 0.427)
H18: at (2.478, -0.207, -2.467); force (1.343, -0.102, -1.301)
H19: at (2.747, -1.908, -0.717); force (1.924, -1.943, 0.229)